Calculated bonds broken and formed (gas phase, 298.15 K, bond dissociation enthalpies in kcal/mol, ±0.6 kcal/mol)

COC(=O)COC(=S)CCl + CCl (chloromethane) -> C (methane) + COC(=O)COC(=S)C(Cl)Cl: ΔH 0.1 kcal/mol
  broken: H-C in COC(=O)COC(=S)CCl 85.1, C-Cl in CCl (chloromethane) 83.6
  formed: H-C in C (methane) 104.7, C-Cl in COC(=O)COC(=S)C(Cl)Cl 63.9

C=C(C)C=COCC(=C)C(F)(F)F + CCl (chloromethane) -> C (methane) + C=C(C=COCC(=C)C(F)(F)F)CCl: ΔH -1.4 kcal/mol
  broken: H-C in C=C(C)C=COCC(=C)C(F)(F)F 91.0, C-Cl in CCl (chloromethane) 83.6
  formed: H-C in C (methane) 104.7, C-Cl in C=C(C=COCC(=C)C(F)(F)F)CCl 71.3